# Tautomers (calculated, isolated molecules, 298.15 K, ±0.016 eV)

tautomer A: tautomer B, ΔH (A to B) (eV), ΔG (A to B) (eV), B at equilibrium (%)
NC(O)C(=O)NCCl: NC(=O)C(O)NCCl, -0.017, -0.020, 69
NC(O)C(=O)NCCl: NC(O)C(O)=NCCl, 0.617, 0.625, <1
NC(O)C(=O)NCCl: N=C(O)C(O)NCCl, 0.552, 0.568, <1
NC(O)C(=O)NCCl: NC(O)=C(O)NCCl, 1.197, 1.184, <1